Calculated geometry and vibrations of FC(F)[C@@H]1O[C@@H]1C(F)(F)F, C4H3F5O (isolated molecules, Å, at the energy minimum):

Frequencies (harmonic, cm-1): 35, 40, 139, 170, 237, 290, 361, 405, 453, 528, 539, 586, 631, 713, 814, 922, 949, 1074, 1110, 1136, 1139, 1184, 1208, 1219, 1275, 1329, 1357, 1392, 1457, 1546, 3152, 3161, 3174
Zero-point energy: 48.2 kcal/mol
Entropy at 298.15 K (vibrations below 60 cm^-1 counted as 60): 394.9 J/(mol K)
Rotational constants (GHz): 2.467, 0.877, 0.769

13
C4H3F5O
C -1.31 -0.25 -0.98
F -2.05 -1.04 -0.16
C -0.65 0.82 -0.14
C 0.58 0.64 0.62
H 0.74 1.25 1.49
F 0.96 -1.34 1.77
H -0.62 -0.86 -1.55
C 1.36 -0.65 0.71
F -2.16 0.36 -1.83
O 0.60 1.31 -0.62
H -1.34 1.57 0.20
F 2.66 -0.39 0.86
F 1.23 -1.43 -0.37